## Conformers of CC#C[C@H](O)CC(=O)CBr, computed (isolated molecules, atoms numbered as in the SMILES, hydrogens last, ±0.4 kJ/mol)

| conformer | shape | ΔE (kJ/mol) |
| --- | --- | --- |
| 1 | C3-C4-O5-H15 -68°; C3-C4-C6-C7 60°; C4-C6-C7-O8 35°; C6-C7-C9-Br10 -55°; hydrogen bond O5-H···O8 2.05 Å | 0.0 |
| 2 | C3-C4-O5-H15 -63°; C3-C4-C6-C7 62°; C4-C6-C7-O8 26°; C6-C7-C9-Br10 74°; hydrogen bond O5-H···O8 2.08 Å | 0.1 |
| 3 | C3-C4-O5-H15 -68°; C3-C4-C6-C7 60°; C4-C6-C7-O8 36°; C6-C7-C9-Br10 -56°; hydrogen bond O5-H···O8 2.05 Å | 0.1 |
| 4 | C3-C4-O5-H15 174°; C3-C4-C6-C7 -177°; C4-C6-C7-O8 -10°; C6-C7-C9-Br10 -76°; hydrogen bond O5-H···O8 2.10 Å | 1.3 |
| 5 | C3-C4-O5-H15 51°; C3-C4-C6-C7 -179°; C4-C6-C7-O8 72°; C6-C7-C9-Br10 -68° | 1.5 |

19
CC#C[C@H](O)CC(=O)CBr conformer 1, 0.0 kJ/mol
C 1.62 -2.12 2.09
C 0.49 -1.49 1.42
C -0.46 -1.00 0.86
C -1.60 -0.39 0.15
O -2.11 -1.22 -0.87
C -1.20 0.99 -0.39
C -0.04 0.90 -1.35
O 0.11 -0.03 -2.11
C 0.99 2.01 -1.33
Br 0.14 3.73 -1.59
H 2.21 -1.38 2.62
H 2.26 -2.62 1.37
H 1.27 -2.86 2.81
H -2.42 -0.25 0.86
H -1.43 -1.27 -1.55
H -2.05 1.42 -0.93
H -0.96 1.67 0.43
H 1.70 1.87 -2.13
H 1.48 2.05 -0.37

19
CC#C[C@H](O)CC(=O)CBr conformer 2, 0.1 kJ/mol
C -0.84 -3.25 -0.06
C -0.61 -1.93 -0.62
C -0.41 -0.83 -1.08
C -0.15 0.53 -1.58
O 1.06 0.63 -2.30
C -0.20 1.53 -0.42
C 0.86 1.27 0.63
O 1.90 0.70 0.38
C 0.59 1.78 2.02
Br -0.76 0.64 2.84
H -1.42 -3.18 0.87
H 0.10 -3.74 0.16
H -1.40 -3.88 -0.76
H -0.93 0.79 -2.29
H 1.76 0.42 -1.67
H -0.02 2.53 -0.82
H -1.18 1.52 0.04
H 0.18 2.78 2.02
H 1.48 1.70 2.63

19
CC#C[C@H](O)CC(=O)CBr conformer 3, 0.1 kJ/mol
C 3.30 -0.78 0.06
C 1.99 -0.49 -0.52
C 0.93 -0.22 -1.03
C -0.38 0.12 -1.60
O -0.42 1.44 -2.11
C -1.50 -0.12 -0.58
C -1.30 0.71 0.67
O -0.85 1.83 0.64
C -1.66 0.09 2.00
Br -3.50 -0.51 1.99
H 4.00 0.02 -0.16
H 3.70 -1.71 -0.35
H 3.23 -0.89 1.14
H -0.57 -0.53 -2.46
H -0.36 2.02 -1.34
H -2.45 0.16 -1.02
H -1.55 -1.18 -0.32
H -1.55 0.83 2.79
H -1.05 -0.79 2.19

19
CC#C[C@H](O)CC(=O)CBr conformer 4, 1.3 kJ/mol
C -2.49 0.56 -3.17
C -1.38 0.55 -2.22
C -0.44 0.54 -1.46
C 0.67 0.51 -0.51
O 1.81 -0.02 -1.16
C 0.28 -0.33 0.71
C 1.36 -0.33 1.77
O 2.47 0.12 1.58
C 1.00 -0.94 3.10
Br -0.11 0.32 4.07
H -2.20 0.09 -4.10
H -2.80 1.58 -3.38
H -3.35 0.02 -2.76
H 0.87 1.54 -0.17
H 2.53 0.07 -0.52
H -0.65 0.02 1.15
H 0.12 -1.36 0.39
H 1.90 -1.10 3.69
H 0.42 -1.85 3.00